Geometry and vibrations (calculated, gas phase, Å, at the energy minimum):

**O=C(O)CO[C@H]1CC[C@]23CCO[C@H]2CSC[C@H]13, C12H18O4S**

Frequencies (harmonic, cm-1): 38, 43, 56, 71, 114, 132, 168, 189, 200, 215, 264, 270, 303, 321, 354, 398, 427, 450, 474, 497, 512, 578, 644, 646, 655, 714, 740, 747, 776, 792, 817, 855, 872, 889, 915, 936, 962, 970, 986, 991, 1020, 1033, 1045, 1058, 1079, 1090, 1111, 1129, 1136, 1148, 1161, 1180, 1196, 1202, 1217, 1239, 1244, 1251, 1263, 1290, 1304, 1306, 1309, 1319, 1325, 1342, 1352, 1353, 1380, 1387, 1396, 1397, 1436, 1473, 1483, 1487, 1491, 1500, 1511, 1535, 1834, 3005, 3022, 3027, 3035, 3045, 3053, 3056, 3061, 3065, 3070, 3084, 3100, 3102, 3104, 3118, 3124, 3140, 3773
Zero-point energy: 8.057 eV
Entropy at 298.15 K (vibrations below 60 cm^-1 counted as 60): 524.8 J/(mol K)
Rotational constants (GHz): 0.827, 0.280, 0.233

35
O=C(O)CO[C@H]1CC[C@]23CCO[C@H]2CSC[C@H]13
C 1.4350 -0.1793 0.6718
C 0.0703 -0.1240 1.3472
C -2.6778 -0.1133 -1.2349
C 0.0831 0.8627 2.5084
O 1.4617 -1.4057 -0.0595
H -0.2994 2.3119 -0.5673
C 2.6296 -1.6323 -0.7841
O 3.6151 -1.5809 -2.9164
H -2.0187 2.1075 0.8494
H 3.4488 -1.3906 -3.8480
H -3.5913 0.8620 2.3200
H -0.1989 -1.1137 1.7195
H -3.4865 -0.7959 -1.4887
H 2.2604 -0.1888 1.3925
H 2.1452 0.9711 -1.0514
H -2.3924 0.4399 -2.1340
S -1.4940 0.8907 3.4098
H -1.8007 -1.6112 0.0427
O 1.4695 -0.9305 -2.7961
C -0.8763 0.3451 0.2236
H 3.4803 -1.0572 -0.4059
C 1.4538 1.0631 -0.2158
O -3.1606 0.8031 -0.2483
C -1.4786 -0.7960 -0.6077
H -2.7170 -0.6342 1.9804
H -0.7737 -1.1879 -1.3362
C -2.1538 1.0288 0.7362
H 2.8925 -2.6884 -0.7028
C -2.6193 0.4484 2.0598
H -0.1194 0.9967 -1.7168
H 0.8405 0.5832 3.2402
H 0.3120 1.8690 2.1554
C 2.4663 -1.3268 -2.2589
C -0.0038 1.2674 -0.6687
H 1.7979 1.9061 0.3845

**O=C(O)CO[C@H]1CC[C@]23CCO[C@H]2CSC[C@@H]13, C12H18O4S**

Frequencies (harmonic, cm-1): 26, 45, 55, 95, 108, 131, 151, 180, 192, 236, 261, 297, 305, 314, 360, 390, 443, 447, 493, 505, 548, 553, 628, 645, 656, 717, 727, 753, 776, 792, 829, 836, 862, 871, 890, 927, 943, 956, 992, 996, 1001, 1028, 1039, 1055, 1068, 1100, 1118, 1130, 1147, 1160, 1172, 1176, 1199, 1207, 1231, 1238, 1246, 1256, 1261, 1270, 1298, 1304, 1323, 1324, 1328, 1335, 1349, 1362, 1380, 1392, 1401, 1416, 1435, 1469, 1475, 1480, 1484, 1504, 1510, 1538, 1834, 3004, 3014, 3042, 3046, 3053, 3057, 3065, 3070, 3070, 3077, 3085, 3100, 3102, 3114, 3117, 3124, 3132, 3775
Zero-point energy: 8.060 eV
Entropy at 298.15 K (vibrations below 60 cm^-1 counted as 60): 523.5 J/(mol K)
Rotational constants (GHz): 0.777, 0.272, 0.227

35
O=C(O)CO[C@H]1CC[C@]23CCO[C@H]2CSC[C@@H]13
H 0.1548 2.1196 -1.8634
S -1.9808 1.2864 -2.4397
C 0.0618 -2.0547 -0.1721
C 3.2736 2.2482 0.5933
C -2.9378 0.1423 -1.4209
H -0.8558 2.0115 -0.4270
H -3.2788 0.6604 -0.5239
H -3.4725 -0.8650 1.6938
C 1.3389 0.0624 -0.2652
H 0.1281 -2.5718 -1.1314
O 4.4422 2.5253 1.2053
H 2.2514 -1.9394 -0.2895
C 1.4242 -1.4156 0.1869
H -2.0631 -1.7806 -1.8914
H 2.2966 1.7078 2.3931
C -0.8821 -0.8549 -0.3067
H 1.5972 -1.4432 1.2629
C 2.4753 1.2565 1.4177
O -2.9812 -1.8414 -0.0666
O 1.2425 0.9542 0.8479
H -0.6683 -0.6026 1.8631
C -2.1954 -1.1361 -1.0209
H -3.8208 -0.1212 -2.0006
H 0.2428 -0.3392 -2.0105
C -2.6216 -1.3763 1.2427
C -0.5587 1.4890 -1.3344
C -1.4074 -0.4525 1.0800
H 4.9013 3.1673 0.6497
H -2.3879 -2.2525 1.8481
H 3.0979 0.3691 1.5784
H 2.1836 0.3669 -0.8852
O 2.9390 2.7351 -0.4504
H -0.2706 -2.7791 0.5700
H -1.7004 0.5953 1.1083
C 0.0319 0.1287 -1.0413

**O=C(O)CO[C@H]1CC[C@@]23CCO[C@H]2CSC[C@@H]13, C12H18O4S**

Frequencies (harmonic, cm-1): 27, 39, 56, 105, 111, 138, 145, 173, 198, 215, 284, 296, 308, 320, 358, 396, 413, 448, 501, 523, 549, 562, 638, 647, 662, 675, 686, 747, 764, 797, 820, 837, 868, 880, 894, 929, 947, 966, 993, 1006, 1014, 1023, 1039, 1061, 1078, 1108, 1119, 1140, 1144, 1150, 1168, 1196, 1200, 1213, 1227, 1240, 1246, 1252, 1268, 1286, 1294, 1306, 1312, 1326, 1326, 1341, 1365, 1368, 1372, 1387, 1410, 1430, 1436, 1470, 1476, 1485, 1498, 1501, 1520, 1535, 1835, 2961, 3016, 3043, 3044, 3052, 3056, 3063, 3069, 3073, 3079, 3089, 3105, 3108, 3113, 3114, 3127, 3130, 3772
Zero-point energy: 8.065 eV
Entropy at 298.15 K (vibrations below 60 cm^-1 counted as 60): 522.9 J/(mol K)
Rotational constants (GHz): 0.739, 0.263, 0.224

35
O=C(O)CO[C@H]1CC[C@@]23CCO[C@H]2CSC[C@@H]13
H -1.9250 -1.6790 1.8278
C -3.5893 -1.9087 0.5269
H 0.2972 -1.2459 0.9278
H 0.6893 2.4080 -0.3252
O -2.3476 0.1402 0.9111
H -0.3436 0.2968 2.7075
C -2.7610 -1.0644 1.4756
C 1.0405 0.2533 -0.4656
H 3.8597 1.3473 1.2801
H 2.3664 0.4782 -3.1333
O -4.0204 -3.0222 1.1536
O -3.8406 -1.6530 -0.6174
C 0.2444 0.6925 1.8803
C 0.3870 1.5653 -0.9444
C 2.8007 1.3510 1.0284
H 1.3145 -1.7164 -1.3283
C 0.1037 -0.2075 0.6483
H -0.1429 1.6894 1.6726
H -4.5381 -3.5188 0.5076
C 2.5316 -0.1722 -2.2754
O 3.1869 0.6054 -1.2615
H 0.3866 -0.6354 -2.3762
H 3.1814 -0.9929 -2.5811
C -1.1287 1.3074 -0.8029
H -3.3805 -0.8326 2.3409
H -1.6283 1.2237 -1.7654
H -1.4823 -0.8304 -0.6807
C 2.4999 0.3425 -0.0477
H 2.5179 2.3610 0.7376
H 0.6773 1.8061 -1.9653
H 2.7997 -0.6423 0.3392
C 1.2107 -0.6841 -1.6661
C -1.2708 0.0027 -0.0066
H -1.6252 2.1050 -0.2525
S 1.9287 0.8302 2.5302

**O=C(O)CO[C@H]1CCCO[C@H](S)[C@H]1CO, C9H16O5S**

Frequencies (harmonic, cm-1): 34, 40, 58, 86, 103, 133, 166, 188, 203, 211, 222, 251, 266, 291, 313, 334, 348, 421, 453, 473, 515, 550, 577, 601, 628, 680, 764, 798, 823, 837, 876, 882, 901, 926, 964, 980, 1024, 1038, 1052, 1070, 1100, 1105, 1123, 1144, 1166, 1184, 1222, 1224, 1245, 1254, 1268, 1279, 1287, 1312, 1326, 1351, 1366, 1381, 1383, 1396, 1399, 1414, 1416, 1432, 1454, 1482, 1494, 1506, 1515, 1533, 1841, 2697, 3019, 3026, 3032, 3038, 3046, 3053, 3057, 3075, 3078, 3088, 3093, 3106, 3106, 3586, 3859
Zero-point energy: 6.983 eV
Entropy at 298.15 K (vibrations below 60 cm^-1 counted as 60): 525.8 J/(mol K)
Rotational constants (GHz): 0.747, 0.377, 0.321

31
O=C(O)CO[C@H]1CCCO[C@H](S)[C@H]1CO
C 1.7320 -1.3491 0.0876
H 0.9595 1.8299 0.5841
H 2.6845 -1.7446 0.4467
C 0.9968 -0.7017 1.2560
C -0.2552 0.1091 0.9198
O -1.2179 -0.5754 0.1202
O -1.0937 -2.4803 -1.6148
O -2.2990 -3.8834 -0.3755
H -0.9142 3.2823 -0.2599
O 0.7775 -0.0585 -1.7144
H 0.7494 -1.4705 1.9899
H -2.7622 -1.6601 0.9632
C -1.7390 -1.7874 0.6090
O -1.0212 2.7909 1.7564
H -1.7263 3.4179 1.9225
H 1.1686 -2.2018 -0.2945
H -0.7530 1.1835 -1.8303
H -2.0247 1.9512 0.1379
C 0.2262 1.1818 -1.3528
H 2.6056 -0.9110 -1.8297
H -0.7224 -1.5858 -1.4987
H 1.9701 2.8176 -1.1592
H -1.1453 -2.1973 1.4268
H -0.7200 0.3977 1.8676
C -1.0656 2.4158 0.3858
S 1.0895 2.5884 -2.1405
C -1.7503 -2.8248 -0.5059
H 2.5380 0.4841 -0.7577
C 0.0474 1.4041 0.1593
H 1.6648 -0.0092 1.7750
C 2.0000 -0.4137 -1.0742

**O=C(O)CO[C@H]1CCCO[C@@H](S)[C@H]1CO, C9H16O5S**

Frequencies (harmonic, cm-1): 38, 56, 60, 97, 101, 150, 159, 194, 210, 232, 244, 281, 290, 301, 339, 368, 411, 437, 455, 494, 513, 559, 561, 624, 653, 660, 684, 728, 797, 817, 868, 893, 930, 945, 965, 989, 1023, 1041, 1063, 1090, 1101, 1104, 1125, 1142, 1159, 1190, 1201, 1222, 1247, 1268, 1292, 1301, 1312, 1328, 1332, 1356, 1364, 1370, 1380, 1400, 1412, 1414, 1422, 1439, 1440, 1477, 1496, 1503, 1504, 1521, 1821, 2713, 2985, 3015, 3017, 3037, 3038, 3043, 3050, 3054, 3084, 3101, 3107, 3111, 3113, 3768, 3777
Zero-point energy: 7.004 eV
Entropy at 298.15 K (vibrations below 60 cm^-1 counted as 60): 518.4 J/(mol K)
Rotational constants (GHz): 0.774, 0.358, 0.326

31
O=C(O)CO[C@H]1CCCO[C@@H](S)[C@H]1CO
O 0.0941 2.2278 1.8269
S -1.3425 -2.1120 2.0259
H -3.3305 -1.1455 -1.9923
H -1.5525 1.1401 0.2063
O 4.4384 0.6184 -0.2232
H 0.6642 1.1001 -0.4150
H -3.3152 0.2447 -0.9128
O 1.1758 -0.7085 0.4310
C 0.2157 0.1148 -0.2481
H 0.1580 0.2808 2.5388
H -0.2101 -1.5769 -1.4886
H -2.8149 -0.4310 1.3953
H 3.0252 -1.4954 0.2798
C -1.9182 -0.8238 0.8989
H -1.3868 1.1184 2.6524
H -0.1194 -2.2219 1.4966
C -0.5119 0.9645 2.0197
C 3.2094 0.6082 0.3152
C 2.4611 -0.6432 -0.0990
C -1.5002 0.0216 -2.1252
O 2.7994 1.4839 1.0308
H 0.6119 -0.2669 -2.3326
O -2.3012 -1.4535 -0.3109
C -2.6978 -0.5542 -1.3345
C -0.9623 0.3566 0.6915
H 2.4809 -0.7034 -1.1906
H -1.5959 -0.2589 -3.1737
C -0.1637 -0.4944 -1.5995
H 4.8748 1.4231 0.0843
H 1.0276 2.0733 1.6468
H -1.5135 1.1130 -2.0939